# Proton affinities of CC(C)(C)c1cc(CCO)no1, computed (isolated molecules, 298.15 K, ±0.5 kcal/mol)

ion formed: atom, proton affinity (kcal/mol)
CC(C)(C)c1cc(CCO)[nH+]o1: N, 221.9